Conformers of C=C[C@@]1([C@@H](O)[C@H]2CC[C@H](Cl)OC2)CNCS1 (calculated, gas phase, atoms numbered as in the SMILES, hydrogens last, machine-learned potential, ±0.1 kcal/mol)

conformer,shape,energy above the lowest (kcal/mol)
1,C1-C2-C3-C4 132°; C2-C3-C4-O5 -176°; C3-C4-O5-H21 42°; C3-C4-C6-C7 175°,0.00
2,C1-C2-C3-C4 135°; C2-C3-C4-O5 180°; C3-C4-O5-H21 47°; C3-C4-C6-C7 -51°; C4 on C6 equatorial; Cl10 on C9 equatorial,0.43
3,C1-C2-C3-C4 128°; C2-C3-C4-O5 165°; C3-C4-O5-H21 140°; C3-C4-C6-C7 149°; hydrogen bond O5-H···O11 2.04 Å; hydrogen bond N14-H···O5 2.21 Å,0.48
4,C1-C2-C3-C4 137°; C2-C3-C4-O5 173°; C3-C4-O5-H21 53°; C3-C4-C6-C7 68°,1.52
5,C1-C2-C3-C4 31°; C2-C3-C4-O5 -74°; C3-C4-O5-H21 -51°; C3-C4-C6-C7 54°,3.39